Calculated bond lengths and angles (gas phase, atoms numbered as in the SMILES, hydrogens last)

CC/C=C\c1cccc(C(=O)O)c1

bond: length (Å)
C1-C2: 1.529
C2-C3: 1.497
C3=C4: 1.340
C4-C5: 1.472
C5:C6: 1.400
C6:C7: 1.389
C7:C8: 1.389
C8:C9: 1.393
C9-C10: 1.483
C10=O11: 1.206
C10-O12: 1.350
C9:C13: 1.393
C13:C5: 1.394

angle: value (degrees)
C1-C2-C3: 112.3
C2-C3-C4: 127.9
C3-C4-C5: 127.2
C4-C5-C6: 119.3
C4-C5-C13: 122.6
C6-C5-C13: 118.1
C5-C6-C7: 121.3
C6-C7-C8: 120.2
C7-C8-C9: 119.1
C8-C9-C10: 121.9
C8-C9-C13: 120.6
C10-C9-C13: 117.5
C9-C10-O11: 124.8
C9-C10-O12: 113.0

CC/C=C/c1cccc(C(C)=O)c1

bond: length (Å)
C1-C2: 1.528
C2-C3: 1.495
C3=C4: 1.337
C4-C5: 1.469
C5:C6: 1.400
C6:C7: 1.389
C7:C8: 1.389
C8:C9: 1.397
C9-C10: 1.496
C10-C11: 1.508
C10=O12: 1.215
C9:C13: 1.392
C13:C5: 1.395

angle: value (degrees)
C1-C2-C3: 111.9
C2-C3-C4: 124.2
C3-C4-C5: 126.2
C4-C5-C6: 119.0
C4-C5-C13: 122.9
C6-C5-C13: 118.1
C5-C6-C7: 121.2
C6-C7-C8: 120.0
C7-C8-C9: 119.6
C8-C9-C10: 122.0
C8-C9-C13: 119.8
C10-C9-C13: 118.1
C9-C10-C11: 118.5
C9-C10-O12: 120.7

CC/C=C\c1cccc(C(F)(F)F)c1

bond: length (Å)
C1-C2: 1.528
C2-C3: 1.497
C3=C4: 1.340
C4-C5: 1.473
C5:C6: 1.398
C6:C7: 1.389
C7:C8: 1.389
C8:C9: 1.390
C9-C10: 1.500
C10-F11: 1.342
C10-F12: 1.338
C10-F13: 1.338
C9:C14: 1.389
C14:C5: 1.397

angle: value (degrees)
C1-C2-C3: 112.2
C2-C3-C4: 127.8
C3-C4-C5: 127.2
C4-C5-C6: 119.4
C4-C5-C14: 122.3
C6-C5-C14: 118.3
C5-C6-C7: 121.2
C6-C7-C8: 120.2
C7-C8-C9: 119.0
C8-C9-C10: 119.5
C8-C9-C14: 121.0
C10-C9-C14: 119.4
C9-C10-F11: 111.7
C9-C10-F12: 112.1